## Interaction energies, calculated (isolated molecules, molecules kept rigid in the shapes that they have in contact, zero with the same shapes far apart, from a machine-learned potential, ±0.4 kJ/mol)

### C=C(C)C1=CC1 and thiophene, c1ccsc1, C···S

| distance (Å) | interaction energy (kJ/mol) |
| --- | --- |
| 3.39 | -8 |
| 3.59 | -14 |
| 3.79 | -15 |
| 3.99 | -15 |
| 4.19 | -13 |
| 4.49 | -10 |
| 4.79 | -8 |
| 5.29 | -5 |
| 5.79 | -3 |
| 6.79 | -1 |
| 7.79 | -1 |
| 9.79 | 0 |

### S/C=N/CCl and dimethylamine, CNC, H···N

| distance (Å) | interaction energy (kJ/mol) |
| --- | --- |
| 1.45 | -21 |
| 1.65 | -38 |
| 1.85 | -42 |
| 2.05 | -39 |
| 2.25 | -35 |
| 2.55 | -26 |
| 2.85 | -19 |
| 3.35 | -11 |
| 3.85 | -6 |
| 4.85 | -2 |
| 5.85 | -1 |
| 7.85 | 0 |

### Fc1ccn[nH]1 and dimethyl ether, COC, H···O

| distance (Å) | interaction energy (kJ/mol) |
| --- | --- |
| 1.46 | -10 |
| 1.66 | -32 |
| 1.86 | -37 |
| 2.06 | -35 |
| 2.26 | -30 |
| 2.56 | -22 |
| 2.86 | -16 |
| 3.36 | -9 |
| 3.86 | -6 |
| 4.86 | -2 |
| 5.86 | -1 |
| 7.86 | 0 |